**Calculated proton affinities (isolated molecules, 298.15 K, machine-learned potential, ±1.8 kJ/mol)**

Clc1ccsn1:

ion formed: atom, proton affinity (kJ/mol)
- Clc1ccs[nH+]1: N, 855.7

Clc1cnn[nH]1:

- Clc1c[nH+]n[nH]1: N, 876.6
- Clc1cn[nH+][nH]1: N, 827.8

Clc1cnncn1:

- Clc1cn[nH+]cn1: N, 858.7
- Clc1c[nH+]ncn1: N, 839.7
- Clc1cnnc[nH+]1: N, 803.8

Clc1cnno1:

- Clc1c[nH+]no1: N, 783.8
- Clc1cn[nH+]o1: N, 759.0